**Calculated conformers (gas phase, atoms numbered as in the SMILES, hydrogens last, machine-learned potential, ±0.004 eV)**

CO/C(CC=O)=N\CCl:

conformer: shape, relative energy (eV)
1: C1-O2-C3-C4 -9°; O2-C3-C4-C5 -81°; C3-C4-C5-O6 121°; C3-N7-C8-Cl9 79°, 0.000
2: C1-O2-C3-C4 -12°; O2-C3-C4-C5 -80°; C3-C4-C5-O6 115°; C3-N7-C8-Cl9 -77°, 0.007
3: C1-O2-C3-C4 8°; O2-C3-C4-C5 81°; C3-C4-C5-O6 -117°; C3-N7-C8-Cl9 -176°, 0.027
4: C1-O2-C3-C4 3°; O2-C3-C4-C5 77°; C3-C4-C5-O6 -13°; C3-N7-C8-Cl9 172°, 0.039
5: C1-O2-C3-C4 2°; O2-C3-C4-C5 178°; C3-C4-C5-O6 129°; C3-N7-C8-Cl9 -172°, 0.041

CO/C(CC=O)=N/CN(C)C:

1: C1-O2-C3-C4 -179°; O2-C3-C4-C5 104°; C3-C4-C5-O6 158°; C3-N7-C8-N9 63°; N7-C8-N9-C10 71°, 0.000
2: C1-O2-C3-C4 -176°; O2-C3-C4-C5 85°; C3-C4-C5-O6 125°; C3-N7-C8-N9 174°; N7-C8-N9-C10 62°, 0.065
3: C1-O2-C3-C4 -176°; O2-C3-C4-C5 95°; C3-C4-C5-O6 6°; C3-N7-C8-N9 173°; N7-C8-N9-C10 -63°, 0.068
4: C1-O2-C3-C4 -177°; O2-C3-C4-C5 94°; C3-C4-C5-O6 8°; C3-N7-C8-N9 -75°; N7-C8-N9-C10 176°, 0.070
5: C1-O2-C3-C4 -180°; O2-C3-C4-C5 7°; C3-C4-C5-O6 122°; C3-N7-C8-N9 -174°; N7-C8-N9-C10 -62°, 0.100

CO/C(CC=O)=N\CN(C)C:

1: C1-O2-C3-C4 9°; O2-C3-C4-C5 81°; C3-C4-C5-O6 -119°; C3-N7-C8-N9 -177°; N7-C8-N9-C10 -62°, 0.000
2: C1-O2-C3-C4 1°; O2-C3-C4-C5 176°; C3-C4-C5-O6 125°; C3-N7-C8-N9 -171°; N7-C8-N9-C10 -63°, 0.050
3: C1-O2-C3-C4 9°; O2-C3-C4-C5 81°; C3-C4-C5-O6 -119°; C3-N7-C8-N9 -171°; N7-C8-N9-C10 174°, 0.051
4: C1-O2-C3-C4 16°; O2-C3-C4-C5 78°; C3-C4-C5-O6 -116°; C3-N7-C8-N9 -108°; N7-C8-N9-C10 -61°, 0.054
5: C1-O2-C3-C4 15°; O2-C3-C4-C5 78°; C3-C4-C5-O6 -118°; C3-N7-C8-N9 111°; N7-C8-N9-C10 60°, 0.060

CO/C(CC=O)=N/COc1ccccc1:

1: C1-O2-C3-C4 -178°; O2-C3-C4-C5 93°; C3-C4-C5-O6 168°; C3-N7-C8-O9 56°; N7-C8-O9-C10 72°, 0.000
2: C1-O2-C3-C4 175°; O2-C3-C4-C5 -88°; C3-C4-C5-O6 12°; C3-N7-C8-O9 -54°; N7-C8-O9-C10 -77°, 0.024
3: C1-O2-C3-C4 176°; O2-C3-C4-C5 -95°; C3-C4-C5-O6 -9°; C3-N7-C8-O9 64°; N7-C8-O9-C10 73°, 0.027
4: C1-O2-C3-C4 -177°; O2-C3-C4-C5 90°; C3-C4-C5-O6 158°; C3-N7-C8-O9 58°; N7-C8-O9-C10 -179°, 0.055
5: C1-O2-C3-C4 -179°; O2-C3-C4-C5 -27°; C3-C4-C5-O6 -117°; C3-N7-C8-O9 52°; N7-C8-O9-C10 70°, 0.058

CO/C(CC=O)=N\Cc1ccc(OC)cc1:

1: C1-O2-C3-C4 -16°; O2-C3-C4-C5 -77°; C3-C4-C5-O6 119°; C3-N7-C8-C9 88°; N7-C8-C9-C10 -107°, 0.000
2: C1-O2-C3-C4 12°; O2-C3-C4-C5 80°; C3-C4-C5-O6 -118°; C3-N7-C8-C9 178°; N7-C8-C9-C10 -7°, 0.012
3: C1-O2-C3-C4 8°; O2-C3-C4-C5 174°; C3-C4-C5-O6 126°; C3-N7-C8-C9 81°; N7-C8-C9-C10 65°, 0.015

CO/C(CC=O)=N/Cc1ccccc1:

1: C1-O2-C3-C4 178°; O2-C3-C4-C5 -101°; C3-C4-C5-O6 -126°; C3-N7-C8-C9 -115°; N7-C8-C9-C10 -57°, 0.000
2: C1-O2-C3-C4 -178°; O2-C3-C4-C5 92°; C3-C4-C5-O6 124°; C3-N7-C8-C9 -85°; N7-C8-C9-C10 -42°, 0.004
3: C1-O2-C3-C4 -175°; O2-C3-C4-C5 84°; C3-C4-C5-O6 -10°; C3-N7-C8-C9 69°; N7-C8-C9-C10 48°, 0.027
4: C1-O2-C3-C4 -176°; O2-C3-C4-C5 89°; C3-C4-C5-O6 125°; C3-N7-C8-C9 171°; N7-C8-C9-C10 26°, 0.034
5: C1-O2-C3-C4 179°; O2-C3-C4-C5 21°; C3-C4-C5-O6 119°; C3-N7-C8-C9 -72°; N7-C8-C9-C10 137°, 0.047